Computed bonds broken and formed (isolated molecules, 298.15 K, bond dissociation enthalpies in kcal/mol, machine-learned potential, ±0.6 kcal/mol):

CC(=O)CCC(N)(O)[N+](=O)[O-] + bromine, BrBr -> CC(=O)CBr + NC(O)(CBr)[N+](=O)[O-]: ΔH 1.6 kcal/mol
  broken: C-C in CC(=O)CCC(N)(O)[N+](=O)[O-] 88.7, Br-Br in bromine, BrBr 46.0
  formed: C-Br in CC(=O)CBr 62.5, C-Br in NC(O)(CBr)[N+](=O)[O-] 70.6